Conformers (calculated, gas phase, atoms numbered as in the SMILES, hydrogens last, machine-learned potential, ±0.1 kcal/mol):

**C=Cc1cc(O)on1**

conformer: shape, relative energy (kcal/mol)
1: C1-C2-C3-C4 0°; C4-C5-O6-H13 180°, 0.00
2: C1-C2-C3-C4 -1°; C4-C5-O6-H13 0°, 1.56
3: C1-C2-C3-C4 179°; C4-C5-O6-H13 -180°, 1.71
4: C1-C2-C3-C4 -180°; C4-C5-O6-H13 1°, 3.28

**C=Cn1cc(NC(=O)N[C@H](C)[C@@H](N)c2nn[nH]n2)nn1**

1: C1-C2-N3-C4 0°; C4-C5-N6-C7 -3°; C5-N6-C7-O8 1°; N6-C7-N9-C10 -168°; C7-N9-C10-C11 -160°, 0.00
2: C1-C2-N3-C4 178°; C4-C5-N6-C7 -5°; C5-N6-C7-O8 3°; N6-C7-N9-C10 -168°; C7-N9-C10-C11 -158°, 0.45
3: C1-C2-N3-C4 -1°; C4-C5-N6-C7 174°; C5-N6-C7-O8 -174°; N6-C7-N9-C10 -177°; C7-N9-C10-C11 -141°; hydrogen bond N9-H···N19 1.95 Å, 0.73
4: C1-C2-N3-C4 1°; C4-C5-N6-C7 3°; C5-N6-C7-O8 -1°; N6-C7-N9-C10 170°; C7-N9-C10-C11 -80°; hydrogen bond N9-H···N18 2.21 Å, 0.90
5: C1-C2-N3-C4 179°; C4-C5-N6-C7 -5°; C5-N6-C7-O8 3°; N6-C7-N9-C10 -168°; C7-N9-C10-C11 -158°, 1.00

**C/C=C/N(C)CC=O**

1: C2-C3-N4-C5 142°; C3-N4-C6-C7 -70°; N4-C6-C7-O8 160°, 0.00
2: C2-C3-N4-C5 -8°; C3-N4-C6-C7 -153°; N4-C6-C7-O8 -148°, 0.43
3: C2-C3-N4-C5 8°; C3-N4-C6-C7 -77°; N4-C6-C7-O8 0°, 0.81
4: C2-C3-N4-C5 7°; C3-N4-C6-C7 -77°; N4-C6-C7-O8 -140°, 0.88

**C/C=C\N(C)CC=O**

1: C2-C3-N4-C5 -161°; C3-N4-C6-C7 65°; N4-C6-C7-O8 -1°, 0.00
2: C2-C3-N4-C5 -71°; C3-N4-C6-C7 -67°; N4-C6-C7-O8 149°, 0.23
3: C2-C3-N4-C5 -114°; C3-N4-C6-C7 -67°; N4-C6-C7-O8 155°, 0.62
4: C2-C3-N4-C5 -156°; C3-N4-C6-C7 -77°; N4-C6-C7-O8 -2°, 0.98
5: C2-C3-N4-C5 0°; C3-N4-C6-C7 -81°; N4-C6-C7-O8 -141°, 1.42

**CN(C)CC=C=CS(C)(=O)=O**

1: C1-N2-C4-C5 -71°; N2-C4-C5-C6 122°; C6-C7-S8-C9 -107°, 0.00
2: C1-N2-C4-C5 75°; N2-C4-C5-C6 22°; C6-C7-S8-C9 104°, 0.50
3: C1-N2-C4-C5 69°; N2-C4-C5-C6 -129°; C6-C7-S8-C9 -106°, 0.92
4: C1-N2-C4-C5 -63°; N2-C4-C5-C6 -114°; C6-C7-S8-C9 108°, 0.98
5: C1-N2-C4-C5 69°; N2-C4-C5-C6 -127°; C6-C7-S8-C9 108°, 1.22

**COC(=O)C/C=C\c1cccc(C(C)=O)c1**

1: C1-O2-C3-O4 -2°; O2-C3-C5-C6 -75°; C3-C5-C6-C7 -104°; C6-C7-C8-C9 -141°; C11-C12-C13-C14 -177°, 0.00
2: C1-O2-C3-O4 3°; O2-C3-C5-C6 159°; C3-C5-C6-C7 -95°; C6-C7-C8-C9 -138°; C11-C12-C13-C14 0°, 1.53
3: C1-O2-C3-O4 -3°; O2-C3-C5-C6 -137°; C3-C5-C6-C7 100°; C6-C7-C8-C9 139°; C11-C12-C13-C14 -4°, 1.75